Computed geometry (gas phase, Å, at the energy minimum)

51
C17H27N3O4
C 0.22 -4.64 -4.05
H -0.02 -3.72 -4.60
C 0.51 0.19 1.75
O -0.27 -1.18 -0.01
O -2.26 -2.25 -0.08
H -1.78 3.65 0.99
C -1.24 1.58 0.77
C -1.34 -3.62 -2.34
H 1.47 -0.28 1.52
C 0.30 1.50 0.97
H -2.01 -4.03 -1.59
C 0.41 5.16 1.70
H -2.97 2.53 1.59
H -1.46 1.69 -0.29
H -1.53 1.90 3.46
H -1.85 3.62 3.50
H 0.77 1.39 -0.00
C 1.01 -3.52 -1.94
C -0.06 -4.43 -2.56
H -0.64 5.40 1.50
H -0.08 5.11 3.85
H -2.57 -0.07 0.86
C -1.20 -1.94 -0.58
C -0.66 -0.65 1.32
H 3.41 -4.14 -4.16
H -0.39 -5.45 -4.44
C 2.39 -3.89 -3.89
C 0.55 4.60 3.12
H 1.93 2.50 1.90
H 0.98 6.07 1.55
N 2.33 -3.61 -2.48
H 1.06 -3.67 -0.86
C -1.90 2.72 1.54
H 1.58 4.69 3.44
H -1.90 -3.50 -3.27
N -0.86 -2.30 -1.88
H -0.90 -1.51 1.94
O 1.57 -4.98 -4.27
C -1.33 2.84 2.95
H 0.62 2.56 3.82
H -0.08 -5.39 -2.05
H 0.21 3.89 -0.07
H 2.07 -3.00 -4.43
C 0.89 2.72 1.66
H 1.87 4.20 0.39
H 2.88 -4.26 -1.95
C 0.19 3.11 2.98
C 0.87 4.01 0.79
N -1.72 0.28 1.28
H 0.45 0.36 2.83
O 0.50 -2.20 -2.20
SMILES: O=C(O[C@H]1C[C@@H]2[C@H]3CCC[C@H]3CC[C@@H]2N1)N1C[C@H]2COCN[C@H]2O1

24
C10H9BrN2O2
N -1.36 0.25 -2.84
H 2.56 0.37 2.46
H -1.40 1.99 2.40
H -1.57 -1.43 -0.71
C 0.07 0.12 -2.41
H -2.04 0.37 0.64
H 0.66 0.25 -3.31
H -0.01 -2.02 -2.57
C 0.62 1.28 2.54
C 0.99 2.23 3.55
C 0.28 -1.27 -1.83
C -1.04 0.36 1.05
C 1.56 0.36 2.06
O -1.68 -0.27 -3.89
H 1.35 -1.39 -1.64
H 1.91 -1.27 0.73
N 1.29 2.99 4.36
C -0.68 1.28 2.03
C -0.11 -0.55 0.57
C -0.50 -1.49 -0.54
Br -0.22 -3.35 0.02
C 1.19 -0.55 1.08
H 0.25 0.90 -1.69
O -2.12 0.84 -2.08
SMILES: N#Cc1ccc([C@H](Br)CC[N+](=O)[O-])cc1

28
C9H13F3O3
C 0.65 0.67 -1.27
H -0.73 -0.87 3.37
F 3.74 2.61 -3.21
C 3.71 1.30 -3.09
H 0.25 0.04 -2.05
H -1.96 1.17 0.59
H -3.25 -1.55 0.77
H -0.55 -2.73 1.60
F 4.66 0.92 -2.24
O 2.47 0.85 -2.71
C -1.31 -0.74 1.31
H -2.14 0.47 -1.58
H 0.51 -1.72 0.61
H 0.41 0.04 2.40
H -3.32 -0.27 1.99
C -1.35 0.34 0.20
H -2.75 -1.88 2.43
F 3.96 0.76 -4.27
H -1.13 0.77 2.87
C -0.54 -1.96 0.83
C 0.00 0.89 -0.13
H -0.98 -2.38 -0.07
O 2.57 2.00 -0.75
C -2.75 -1.13 1.64
O -1.98 -0.23 -0.94
C 1.98 1.27 -1.48
C -0.65 -0.16 2.55
H 0.47 1.53 0.62
SMILES: CC(C)(C)[C@H](O)/C=C/C(=O)OC(F)(F)F

21
C8H12S
C 1.61 0.52 -0.12
H -0.44 2.28 0.77
H -0.71 -3.12 -2.29
S 0.61 -1.23 -1.94
H 2.71 2.88 2.10
H -2.47 -1.97 0.58
C -2.07 -1.68 -1.47
C 1.57 1.54 0.92
H 2.59 0.29 -0.54
H -0.46 0.08 -0.21
H -0.22 1.02 1.98
H 3.66 1.86 0.88
C -2.80 -1.55 -0.37
C -0.74 -2.36 -1.51
H -2.41 -1.24 -2.40
H -3.76 -1.05 -0.38
H 0.37 2.65 2.30
C 0.53 -0.12 -0.60
H -0.52 -2.84 -0.55
C 2.71 2.13 1.32
C 0.25 1.89 1.53
SMILES: C=CCS/C=C/C(=C)C

21
C8H12S
C 0.56 1.00 2.57
S -1.37 0.12 0.28
C 2.93 0.40 2.24
C -2.30 -0.57 -1.12
H -1.16 -0.14 -4.37
H 0.06 1.78 1.99
H 3.74 -0.05 1.67
H -2.09 1.12 -2.50
C 0.24 -0.42 -0.17
H 0.26 -0.92 -1.13
H -3.34 -0.36 -0.86
C -1.42 -0.63 -3.44
H -1.25 -1.70 -3.38
C 1.40 -0.27 0.50
H -0.20 0.26 2.83
H 3.18 0.87 3.18
H 0.94 1.44 3.48
C 1.67 0.37 1.78
C -1.94 0.05 -2.42
H -2.17 -1.65 -1.14
H 2.27 -0.69 0.01
SMILES: C=CCS/C=C\C(=C)C